Bond strengths (computed, gas phase, 298.15 K, from a machine-learned potential, ±0.5 kcal/mol)

**CC(=O)CC(O)CCl**

| bond | radicals formed | bond dissociation enthalpy (kcal/mol) |
| --- | --- | --- |
| C-C | [CH3] + O=[C]CC(O)CCl | 86.5 |
| C-C | C[C]=O + [CH2]C(O)CCl | 85.8 |
| C-C | [CH2]C(C)=O + O[CH]CCl | 81.9 |
| C-O | CC(=O)C[CH]CCl + [OH] | 96.9 |
| C-C | CC(=O)C[CH]O + [CH2]Cl | 85.5 |
| C-Cl | [CH2]C(O)CC(C)=O + [Cl] | 85.8 |
| C-H | [CH2]C(=O)CC(O)CCl + [H] | 96.4 |
| C-H | CC(=O)[CH]C(O)CCl + [H] | 94.6 |
| C-H | CC(=O)C[C](O)CCl + [H] | 91.6 |
| O-H | CC(=O)CC([O])CCl + [H] | 108.9 |
| C-H | CC(=O)CC(O)[CH]Cl + [H] | 99.1 |

**CC(=O)CC(O)CF**

| bond | radicals formed | bond dissociation enthalpy (kcal/mol) |
| --- | --- | --- |
| C-C | [CH3] + O=[C]CC(O)CF | 85.8 |
| C-C | C[C]=O + [CH2]C(O)CF | 85.1 |
| C-C | [CH2]C(C)=O + O[CH]CF | 82.2 |
| C-O | CC(=O)C[CH]CF + [OH] | 97.5 |
| C-C | CC(=O)C[CH]O + [CH2]F | 87.6 |
| C-F | [CH2]C(O)CC(C)=O + [F] | 112.8 |
| C-H | [CH2]C(=O)CC(O)CF + [H] | 95.8 |
| C-H | CC(=O)[CH]C(O)CF + [H] | 94.1 |
| C-H | CC(=O)C[C](O)CF + [H] | 92.3 |
| O-H | CC(=O)CC([O])CF + [H] | 108.3 |
| C-H | CC(=O)CC(O)[CH]F + [H] | 100.5 |

**CC(=O)CC(O)CS**

| bond | radicals formed | bond dissociation enthalpy (kcal/mol) |
| --- | --- | --- |
| C-C | [CH3] + O=[C]CC(O)CS | 86.4 |
| C-C | C[C]=O + [CH2]C(O)CS | 86.0 |
| C-C | [CH2]C(C)=O + O[CH]CS | 82.1 |
| C-O | CC(=O)C[CH]CS + [OH] | 98.0 |
| C-C | CC(=O)C[CH]O + [CH2]S | 81.2 |
| C-S | [CH2]C(O)CC(C)=O + [SH] | 76.6 |
| C-H | [CH2]C(=O)CC(O)CS + [H] | 96.4 |
| C-H | CC(=O)[CH]C(O)CS + [H] | 94.0 |
| C-H | CC(=O)C[C](O)CS + [H] | 91.8 |
| O-H | CC(=O)CC([O])CS + [H] | 108.8 |
| C-H | CC(=O)CC(O)[CH]S + [H] | 94.5 |
| S-H | CC(=O)CC(O)C[S] + [H] | 87.4 |

**CC(=O)CC(O)[SiH3]**

| bond | radicals formed | bond dissociation enthalpy (kcal/mol) |
| --- | --- | --- |
| C-C | [CH3] + O=[C]CC(O)[SiH3] | 85.6 |
| C-C | C[C]=O + [CH2]C(O)[SiH3] | 83.7 |
| C-C | [CH2]C(C)=O + O[CH][SiH3] | 77.2 |
| C-O | CC(=O)C[CH][SiH3] + [OH] | 90.4 |
| C-Si | CC(=O)C[CH]O + [SiH3] | 76.6 |
| C-H | [CH2]C(=O)CC(O)[SiH3] + [H] | 96.4 |
| C-H | CC(=O)[CH]C(O)[SiH3] + [H] | 90.2 |
| C-H | CC(=O)C[C](O)[SiH3] + [H] | 88.1 |
| O-H | CC(=O)CC([O])[SiH3] + [H] | 98.6 |
| Si-H | CC(=O)CC(O)[SiH2] + [H] | 92.7 |

**CC(=O)CCC(O)O**

| bond | radicals formed | bond dissociation enthalpy (kcal/mol) |
| --- | --- | --- |
| C-C | [CH3] + O=[C]CCC(O)O | 86.6 |
| C-C | C[C]=O + [CH2]CC(O)O | 85.8 |
| C-C | [CH2]C(C)=O + [CH2]C(O)O | 87.9 |
| C-C | [CH2]CC(C)=O + O[CH]O | 93.7 |
| C-O | CC(=O)CC[CH]O + [OH] | 98.9 |
| C-H | [CH2]C(=O)CCC(O)O + [H] | 96.5 |
| C-H | CC(=O)[CH]CC(O)O + [H] | 92.1 |
| C-H | CC(=O)C[CH]C(O)O + [H] | 99.4 |
| C-H | CC(=O)CC[C](O)O + [H] | 94.4 |
| O-H | CC(=O)CCC([O])O + [H] | 107.9 |

**CC(=O)NC(O)CC=O**

| bond | radicals formed | bond dissociation enthalpy (kcal/mol) |
| --- | --- | --- |
| C-C | [CH3] + O=[C]NC(O)CC=O | 90.7 |
| C-N | C[C]=O + [NH]C(O)CC=O | 97.3 |
| C-N | CC([NH])=O + O=CC[CH]O | 97.1 |
| C-O | CC(=O)N[CH]CC=O + [OH] | 94.3 |
| C-C | CC(=O)N[CH]O + [CH2]C=O | 78.9 |
| C-C | [CH2]C(O)NC(C)=O + [CH]=O | 85.3 |
| C-H | [CH2]C(=O)NC(O)CC=O + [H] | 99.1 |
| N-H | CC(=O)[N]C(O)CC=O + [H] | 108.7 |
| C-H | CC(=O)N[C](O)CC=O + [H] | 90.3 |
| O-H | CC(=O)NC([O])CC=O + [H] | 108.5 |
| C-H | CC(=O)NC(O)[CH]C=O + [H] | 93.3 |
| C-H | CC(=O)NC(O)C[C]=O + [H] | 90.5 |